Isomers (computed, gas phase, 298.15 K, ±1 kJ/mol):

C7H13NO:

| isomer | ΔH relative to the lowest isomer listed (kJ/mol) |
| --- | --- |
| CC/C=N\C(=O)CCC | 7.1 |
| CC/C=N/C(=O)CCC | 0.0 |

C6H8O4:

| isomer | ΔH relative to the lowest isomer listed (kJ/mol) |
| --- | --- |
| C=CO[C@H](O)/C=C\C(=O)O | 10.0 |
| C=CO[C@H](O)/C=C/C(=O)O | 0.0 |

C9H16N8O2S:

| isomer | ΔH relative to the lowest isomer listed (kJ/mol) |
| --- | --- |
| NN/C=C/N1CS[C@](CCO)(NC(=O)n2cnnn2)C1 | 12.3 |
| NN/C=C\N1CS[C@](CCO)(NC(=O)n2cnnn2)C1 | 0.0 |

C11H18N4O:

| isomer | ΔH relative to the lowest isomer listed (kJ/mol) |
| --- | --- |
| CC[C@H]1CCCCC[C@H]1C(=O)c1nn[nH]n1 | 7.5 |
| CC[C@H]1CCCCC[C@@H]1C(=O)c1nn[nH]n1 | 0.0 |

C5H8ClF:

| isomer | ΔH relative to the lowest isomer listed (kJ/mol) |
| --- | --- |
| F[C@H]1CC[C@H]1CCl | 4.7 |
| F[C@H]1CC[C@@H]1CCl | 0.0 |

C17H27N5O:

| isomer | ΔH relative to the lowest isomer listed (kJ/mol) |
| --- | --- |
| CC(C)(C)[C@H]1CCN[C@@H]2C[C@H](C(=O)Nc3ccnnn3)CC[C@H]21 | 34.9 |
| CC(C)(C)[C@H]1CCN[C@H]2C[C@H](C(=O)Nc3ccnnn3)CC[C@H]12 | 16.8 |
| CC(C)(C)[C@H]1CCN[C@H]2C[C@@H](C(=O)Nc3ccnnn3)CC[C@H]12 | 13.9 |
| CC(C)(C)[C@H]1CCN[C@H]2C[C@@H](C(=O)Nc3ccnnn3)CC[C@@H]12 | 0.0 |